Computed reaction enthalpies from bond strengths (gas phase, 298.15 K, bond dissociation enthalpies in kJ/mol, from a machine-learned potential, ±3 kJ/mol):

CC(CCCc1ccccc1)S(C)(=O)=O + F -> FCCc1ccccc1 + CC(C)S(C)(=O)=O; broken C-C in CC(CCCc1ccccc1)S(C)(=O)=O 373.2, F-H in F 570.3; formed C-F in FCCc1ccccc1 474.9, C-H in CC(C)S(C)(=O)=O 422.6; ΔH 943.5 - 897.5 = 46.0 kJ/mol